Calculated forces (eV/Å, ±0.009) and positions (Å), distorted molecules. Atoms in the order of the SMILES, hydrogens last

N#CC[C@H]1CC[C@H](CF)C1

Energy above the relaxed shape: 0.16 eV

atom Fx Fy Fz x y z
N1 -0.31 0.06 0.33 0.21 2.24 2.75
C2 0.74 -0.06 -0.85 0.88 1.98 1.85
C3 -0.75 -0.29 0.67 1.74 1.61 0.69
C4 0.52 0.56 -0.37 1.12 0.43 -0.07
C5 -0.30 -0.01 -0.26 1.00 -0.86 0.71
C6 0.90 -2.04 -0.13 -0.14 -1.58 0.00
C7 -1.18 1.21 0.09 -1.15 -0.52 -0.25
C8 1.02 0.19 0.24 -2.22 -0.84 -1.28
F9 -0.02 0.12 -0.10 -1.62 -1.14 -2.50
C10 0.63 -1.28 -1.70 -0.30 0.73 -0.61
H11 0.07 -0.10 0.16 1.84 2.49 0.04
H12 0.13 0.16 -0.12 2.71 1.32 1.10
H13 -0.23 0.00 0.00 1.81 0.25 -0.91
H14 -0.04 0.02 0.42 0.69 -0.64 1.72
H15 0.10 0.01 0.01 1.92 -1.44 0.75
H16 -0.02 0.54 -0.32 -0.50 -2.44 0.60
H17 -0.21 0.46 0.64 0.22 -2.02 -0.97
H18 0.23 -0.11 -0.39 -1.69 -0.30 0.70
H19 -0.52 -0.75 0.26 -2.76 -1.71 -0.99
H20 -0.15 0.36 -0.12 -2.90 -0.02 -1.42
H21 -0.07 -0.12 0.92 -0.26 0.84 -1.72
H22 -0.54 1.06 0.64 -0.70 1.63 -0.23

Bond to hydrogen, length, relaxed length, force on H away from its neighbour:
C3–H11 1.10 1.09 -0.17
C3–H12 1.09 1.09 0.03
C4–H13 1.10 1.10 -0.14
C5–H14 1.08 1.10 0.41
C5–H15 1.09 1.09 0.08
C6–H16 1.11 1.09 -0.59
C6–H17 1.12 1.09 -0.80
C7–H18 1.11 1.10 -0.47
C8–H19 1.06 1.09 0.95
C8–H20 1.07 1.08 0.39
C10–H21 1.12 1.10 -0.93
C10–H22 1.06 1.09 1.34

OCCC1=C[C@H](c2ccncc2)C1

Energy above the relaxed shape: 0.29 eV

atom Fx Fy Fz x y z
O1 -0.02 0.02 -0.01 -1.81 3.69 0.76
C2 0.05 0.01 -0.01 -2.42 2.99 -0.31
C3 -0.03 -0.03 0.02 -1.39 2.26 -1.16
C4 0.27 1.03 0.24 -0.69 1.22 -0.36
C5 0.53 0.27 -0.10 0.53 1.11 0.19
C6 0.38 0.46 0.81 0.25 -0.22 0.87
C7 -0.18 -0.07 -0.09 1.07 -1.40 0.45
C8 -0.01 0.03 -0.02 1.40 -1.63 -0.89
C9 0.00 0.00 0.04 2.14 -2.75 -1.22
N10 0.00 0.00 -0.03 2.57 -3.66 -0.34
C11 0.01 0.01 0.01 2.25 -3.44 0.94
C12 -0.04 0.06 0.02 1.51 -2.34 1.37
C13 -0.93 -3.62 -3.24 -1.16 -0.02 0.29
H14 0.02 -0.02 0.01 -1.19 3.10 1.19
H15 -0.02 -0.02 0.01 -3.16 2.28 0.07
H16 0.00 0.00 0.00 -2.94 3.73 -0.90
H17 0.00 -0.02 -0.01 -0.67 2.98 -1.55
H18 -0.01 0.00 -0.01 -1.90 1.79 -2.01
H19 0.06 -0.05 -0.10 1.42 1.73 0.16
H20 0.21 0.02 0.05 0.21 -0.17 1.96
H21 0.00 -0.01 0.02 1.09 -0.93 -1.66
H22 0.01 0.00 -0.02 2.40 -2.94 -2.26
H23 0.00 0.00 0.00 2.60 -4.17 1.65
H24 0.00 -0.01 -0.01 1.29 -2.22 2.43
H25 0.37 1.62 1.53 -1.39 -0.88 -0.52
H26 -0.68 0.32 0.90 -2.00 -0.04 0.92

Bond to hydrogen, length, relaxed length, force on H away from its neighbour:
O1–H14 0.96 0.96 0.03
C2–H15 1.09 1.09 0.03
C2–H16 1.08 1.08 0.00
C3–H17 1.09 1.09 -0.01
C3–H18 1.10 1.10 0.01
C5–H19 1.09 1.09 0.02
C6–H20 1.09 1.09 0.04
C8–H21 1.09 1.09 -0.02
C9–H22 1.09 1.09 0.02
C11–H23 1.08 1.08 0.00
C12–H24 1.09 1.09 -0.01
C13–H25 1.20 1.09 -2.26
C13–H26 1.05 1.09 1.08

CC(=O)C1CCN([N+](=O)[O-])CC1

Energy above the relaxed shape: 4.99 eV

atom Fx Fy Fz x y z
C1 2.35 -3.58 -2.72 0.96 2.16 2.43
C2 -9.01 -1.83 5.61 1.34 1.73 0.88
O3 7.26 3.11 -4.03 2.20 2.16 0.31
C4 -2.18 -0.23 8.92 0.26 0.87 0.16
C5 -1.32 -2.49 -9.47 0.51 0.81 -1.15
C6 0.90 4.07 0.07 -0.64 -0.30 -1.83
N7 -1.24 1.60 -0.77 -0.54 -1.54 -1.10
N8 -1.29 -7.56 -5.78 -1.31 -2.40 -1.73
O9 0.56 0.42 5.63 -1.53 -2.30 -3.12
O10 0.46 4.67 -0.64 -1.55 -3.61 -1.22
C11 9.46 -1.61 -2.56 -0.82 -1.49 0.34
C12 1.17 -0.06 -2.01 0.24 -0.55 0.88
H13 0.45 1.47 0.84 1.67 2.93 2.54
H14 -0.75 0.24 0.40 -0.08 2.35 2.50
H15 -0.88 1.15 0.12 1.35 1.24 2.95
H16 1.00 0.39 0.09 -0.79 1.24 0.36
H17 0.50 -1.63 1.21 0.40 1.78 -1.78
H18 0.14 0.59 -0.44 1.45 0.27 -1.32
H19 -0.61 0.00 1.27 -0.34 -0.43 -2.91
H20 2.37 -0.99 -0.34 -1.74 0.17 -1.73
H21 0.25 -1.00 1.24 -0.66 -2.51 0.55
H22 -8.13 2.49 1.54 -1.71 -1.28 0.50
H23 -0.98 1.10 2.92 0.18 -0.58 1.90
H24 -0.47 -0.32 -1.12 1.27 -0.95 0.86

Bond to hydrogen, length, relaxed length, force on H away from its neighbour:
C1–H13 1.05 1.08 1.47
C1–H14 1.06 1.08 0.81
C1–H15 1.13 1.10 -1.19
C4–H16 1.13 1.09 -0.78
C5–H17 1.16 1.09 -2.06
C5–H18 1.10 1.09 -0.10
C6–H19 1.13 1.08 -1.38
C6–H20 1.20 1.10 -2.59
C11–H21 1.05 1.08 1.25
C11–H22 0.93 1.10 8.62
C12–H23 1.02 1.10 2.94
C12–H24 1.11 1.09 -0.30

CC(=O)CCC(=O)/C=C\CCO

Energy above the relaxed shape: 6.84 eV

atom Fx Fy Fz x y z
C1 2.69 0.06 -0.25 -3.49 2.24 -2.41
C2 -1.57 -2.19 2.99 -3.16 1.46 -1.11
O3 1.91 1.98 -3.65 -3.97 1.08 -0.19
C4 -1.40 11.40 -13.68 -1.74 0.94 -0.91
C5 2.54 -11.75 11.13 -1.45 0.30 0.12
C6 -1.58 -3.92 8.06 -0.05 -0.21 0.17
O7 4.54 2.60 -6.19 0.88 -0.03 -0.46
C8 -8.17 1.03 -2.49 0.45 -1.25 1.50
C9 4.34 2.50 -0.42 1.54 -1.34 2.14
C10 1.77 -7.36 5.67 2.79 -0.54 1.59
C11 -0.27 11.53 -6.89 3.59 -1.70 0.83
O12 -2.64 2.35 -0.11 3.00 -2.00 -0.45
H13 -0.91 0.36 -0.08 -4.52 2.48 -2.41
H14 -0.33 1.52 2.32 -3.23 1.60 -3.39
H15 -1.56 -2.30 -0.49 -2.81 3.24 -2.35
H16 -0.08 0.27 1.40 -1.46 0.51 -1.93
H17 -2.07 -2.25 -0.49 -0.97 1.98 -0.89
H18 0.75 1.28 -0.85 -2.03 -0.72 0.26
H19 -0.14 1.54 1.15 -1.71 0.56 1.10
H20 0.58 -0.03 -0.23 -0.45 -1.76 1.90
H21 0.48 -0.20 0.38 1.60 -2.01 2.97
H22 -1.14 0.32 -1.59 3.47 -0.37 2.52
H23 -0.75 3.12 -2.18 2.63 0.26 1.03
H24 1.71 -6.75 4.22 3.85 -2.47 1.29
H25 -1.80 -2.04 0.79 4.60 -1.03 0.54
H26 3.10 -3.07 1.48 2.26 -1.22 -0.72

Bond to hydrogen, length, relaxed length, force on H away from its neighbour:
C1–H13 1.06 1.08 0.97
C1–H14 1.20 1.09 -2.78
C1–H15 1.21 1.09 -2.80
C4–H16 1.14 1.09 -1.37
C4–H17 1.29 1.09 -3.05
C5–H18 1.18 1.09 -1.57
C5–H19 1.05 1.09 1.49
C8–H20 1.11 1.07 -0.54
C9–H21 1.07 1.09 0.45
C10–H22 1.16 1.09 -1.89
C10–H23 0.99 1.09 3.88
C11–H24 0.93 1.09 8.12
C11–H25 1.25 1.09 -2.74
O12–H26 1.11 0.97 -4.59

CS(=O)(=O)[C@H]1CCC=C[C@@H]1CC#N

Energy above the relaxed shape: 3.36 eV

atom Fx Fy Fz x y z
C1 -0.03 0.00 -0.01 -1.41 1.13 2.57
S2 0.03 0.00 0.02 -0.93 -0.39 1.81
O3 -0.01 -0.01 -0.01 -2.13 -1.10 1.49
O4 -0.02 0.01 -0.01 0.06 -1.02 2.65
C5 0.01 0.01 0.03 -0.13 0.10 0.28
C6 -0.01 0.00 0.00 1.16 0.86 0.58
C7 -0.02 -0.04 -0.01 1.82 1.32 -0.71
C8 0.01 0.05 0.02 1.96 0.17 -1.67
C9 -0.03 -0.04 -0.01 1.23 -0.94 -1.57
C10 0.11 0.06 0.03 0.12 -1.16 -0.56
C11 0.04 0.08 0.00 -1.14 -1.62 -1.31
C12 -4.31 9.63 -7.44 -1.65 -0.57 -2.20
N13 4.26 -9.67 7.41 -2.15 0.56 -3.06
H14 0.01 0.01 0.00 -0.53 1.69 2.88
H15 0.01 0.00 0.00 -1.99 0.84 3.44
H16 0.00 0.00 0.01 -2.03 1.69 1.88
H17 -0.01 0.00 -0.02 -0.84 0.76 -0.23
H18 0.00 0.00 0.00 1.83 0.20 1.13
H19 0.01 -0.01 0.00 0.95 1.73 1.22
H20 0.02 0.01 0.01 2.80 1.73 -0.49
H21 -0.01 0.01 -0.01 1.24 2.12 -1.18
H22 0.00 -0.01 0.00 2.69 0.25 -2.46
H23 0.00 0.01 0.00 1.38 -1.75 -2.27
H24 -0.01 -0.02 0.01 0.41 -1.98 0.10
H25 0.01 -0.05 -0.06 -0.91 -2.50 -1.92
H26 -0.09 -0.01 0.07 -1.93 -1.89 -0.61

Bond to hydrogen, length, relaxed length, force on H away from its neighbour:
C1–H14 1.09 1.09 0.01
C1–H15 1.09 1.09 -0.01
C1–H16 1.08 1.08 -0.01
C5–H17 1.10 1.10 0.02
C6–H18 1.09 1.09 0.00
C6–H19 1.10 1.10 -0.01
C7–H20 1.08 1.08 0.02
C7–H21 1.09 1.09 0.02
C8–H22 1.08 1.08 0.00
C9–H23 1.08 1.08 -0.01
C10–H24 1.09 1.09 0.02
C11–H25 1.10 1.10 0.08
C11–H26 1.09 1.09 0.11

Cc1ccc(C[C@H](N)CO)cc1

Energy above the relaxed shape: 0.37 eV

atom Fx Fy Fz x y z
C1 -0.52 0.36 -0.59 1.20 -0.37 -4.16
C2 -0.04 -2.12 0.35 0.58 -0.22 -2.81
C3 -0.08 1.85 0.74 0.31 -1.39 -2.04
C4 0.48 -1.58 -1.61 -0.26 -1.23 -0.75
C5 -0.24 2.65 -0.17 -0.60 -0.03 -0.25
C6 1.30 0.41 0.26 -1.22 0.12 1.12
C7 0.50 1.91 -0.37 -0.15 0.57 2.15
N8 0.79 -1.67 -1.09 0.90 -0.39 2.24
C9 -1.34 -0.92 -0.01 -0.73 0.77 3.54
O10 0.17 1.18 -0.18 -1.23 -0.51 4.04
C11 -0.30 -1.28 0.24 -0.33 1.13 -1.06
C12 -0.37 -1.07 1.76 0.23 1.02 -2.32
H13 0.47 -0.66 0.11 1.83 -1.23 -4.23
H14 -0.15 0.08 -0.02 1.81 0.49 -4.44
H15 0.22 0.22 0.05 0.41 -0.52 -4.91
H16 0.13 -0.20 -0.31 0.56 -2.38 -2.37
H17 0.03 -0.32 0.10 -0.48 -2.11 -0.16
H18 -0.45 0.10 -0.11 -1.98 0.89 1.13
H19 -0.34 -0.27 0.05 -1.61 -0.82 1.47
H20 -0.91 -0.86 0.23 0.30 1.57 1.82
H21 -0.44 0.41 1.04 1.23 -0.71 1.31
H22 0.12 0.21 0.15 1.71 -0.04 2.73
H23 0.34 -0.10 0.09 -1.60 1.43 3.49
H24 0.22 0.07 -0.07 -0.01 1.18 4.25
H25 0.29 -0.40 -0.07 -0.55 -1.12 3.77
H26 -0.17 0.59 0.38 -0.60 2.10 -0.71
H27 0.27 1.42 -0.95 0.44 1.87 -2.88

Bond to hydrogen, length, relaxed length, force on H away from its neighbour:
C1–H13 1.07 1.09 0.80
C1–H14 1.09 1.09 -0.02
C1–H15 1.10 1.09 -0.22
C3–H16 1.07 1.08 0.31
C4–H17 1.08 1.09 0.31
C6–H18 1.08 1.09 0.39
C6–H19 1.08 1.09 0.38
C7–H20 1.15 1.10 -1.17
N8–H21 1.04 1.01 -1.20
N8–H22 1.01 1.02 0.24
C9–H23 1.09 1.09 -0.34
C9–H24 1.09 1.09 0.13
O10–H25 0.95 0.96 0.48
C11–H26 1.07 1.09 0.70
C12–H27 1.04 1.08 1.73

Cl/C(=C/c1ccccc1)C1CC1

Energy above the relaxed shape: 4.97 eV

atom Fx Fy Fz x y z
Cl1 -0.17 0.00 0.10 -1.80 -1.60 2.96
C2 1.08 -2.27 1.25 -1.13 -0.82 1.50
C3 -4.67 8.01 -6.08 0.07 -1.43 1.13
C4 -5.49 -0.13 2.09 0.72 -0.88 -0.25
C5 4.64 -1.39 2.44 -0.10 -0.40 -1.43
C6 3.19 0.12 2.83 0.66 -0.07 -2.52
C7 -3.43 -1.47 -2.64 2.13 -0.04 -2.47
C8 5.13 3.04 -4.74 2.67 -0.64 -1.35
C9 0.17 -3.20 3.15 2.06 -0.86 -0.22
C10 9.04 2.25 2.13 -2.05 0.33 1.12
C11 7.54 -1.37 0.51 -2.07 1.49 2.03
C12 2.68 -6.35 8.71 -1.20 1.59 0.60
H13 2.07 -3.97 2.62 0.57 -2.19 1.48
H14 -1.95 -0.22 0.36 -1.12 -0.28 -1.47
H15 -1.73 1.26 -3.22 0.22 0.31 -3.32
H16 0.38 -0.24 2.91 2.49 0.12 -3.59
H17 0.02 -0.48 0.21 3.76 -0.65 -1.39
H18 -1.07 1.37 -0.93 2.64 -1.43 0.59
H19 -6.33 -1.90 -3.76 -2.84 0.14 0.64
H20 -3.86 2.51 0.22 -2.83 2.10 2.15
H21 -2.09 -0.50 -2.42 -1.31 1.53 2.97
H22 -2.30 4.51 -5.21 -1.43 2.22 -0.06
H23 -2.85 0.43 -0.53 -0.04 1.44 0.80

Bond to hydrogen, length, relaxed length, force on H away from its neighbour:
C3–H13 0.97 1.09 5.10
C5–H14 1.03 1.08 1.90
C6–H15 0.99 1.08 3.86
C7–H16 1.19 1.08 -2.66
C8–H17 1.09 1.08 0.02
C9–H18 1.15 1.09 -1.88
C10–H19 0.94 1.07 7.59
C11–H20 0.98 1.08 4.57
C11–H21 1.21 1.07 -3.21
C12–H22 0.94 1.08 7.24
C12–H23 1.19 1.08 -2.93